## Computed bond lengths and angles of OB(O)[C@@H]1CCO[C@H]2S[C@H]21 (gas phase, atoms numbered as in the SMILES, hydrogens last)

bond,length (Å)
O1-B2,1.367
B2-O3,1.359
B2-C4,1.587
C4-C5,1.534
C5-C6,1.515
C6-O7,1.426
O7-C8,1.377
C8-S9,1.843
S9-C10,1.831
C10-C4,1.514
C10-C8,1.477

angle,value (degrees)
O1-B2-O3,117.5
O1-B2-C4,122.7
O3-B2-C4,119.8
B2-C4-C5,111.8
B2-C4-C10,111.4
C5-C4-C10,109.5
C4-C5-C6,109.0
C5-C6-O7,112.7
C6-O7-C8,116.5
O7-C8-S9,119.5
O7-C8-C10,122.6
S9-C8-C10,65.9
C8-S9-C10,47.4
S9-C10-C4,118.6